**Acidities of CS(=O)C=[N+]=[N-], computed (gas phase, 298.15 K, from a machine-learned potential, ±1.8 kJ/mol)**

ion formed	atom	deprotonation enthalpy (kJ/mol)
[CH2-]S(=O)C=[N+]=[N-]	C	1534